Isomers of C9H8F3NO (computed, isolated molecules, 298.15 K, from a machine-learned potential, ±0.6 kcal/mol):

isomer	ΔH relative to the lowest isomer listed (kcal/mol)
CNc1c(C=O)ccc(C(F)F)c1F	35.2
CC(=O)Nc1cccc(C(F)(F)F)c1	3.1
C=C(C)c1ncccc1OC(F)(F)F	33.4
Cc1cccc(C(N)=O)c1C(F)(F)F	4.7
Nc1ccc(/C=C\OC(F)(F)F)cc1	26.2
CC(=O)Nc1ccc(C(F)(F)F)cc1	2.7
FC(F)(F)Oc1ccc2c(c1)CCN2	20.4
O/N=C(\CC(F)(F)F)c1ccccc1	48.2
NC(=O)Cc1ccc(C(F)(F)F)cc1	0.0
NCC(=O)c1cccc(C(F)(F)F)c1	18.0
C=CCc1ncccc1OC(F)(F)F	36.0
O/N=C/Cc1ccc(C(F)(F)F)cc1	51.7